# Computed enthalpies of isomers of C12H13N3O2 (isolated molecules, 298.15 K, ±1.1 kJ/mol)

isomer	relative enthalpy (kJ/mol)
C[C@@]1(C#N)CN[C@H](OC(=O)c2cccnc2)C1	0
C[C@@]1(C#N)CN[C@@H](OC(=O)c2cccnc2)C1	5